Relaxed molecules: calculated positions (Å); atoms in no particular order

atom  x (Å)  y (Å)  z (Å)
H1    0.09   1.01   1.44
O2    -1.39  -3.07  2.66
H3    0.37   4.24   -1.32
H4    -0.70  1.59   -2.06
O5    -1.80  -4.75  0.67
O6    -0.45  -1.45  1.53
C7    0.75   3.23   -1.44
H8    1.38   3.09   0.65
H9    1.48   0.71   -1.27
C10   1.64   2.66   -0.32
O11   -0.43  -1.16  -0.73
H12   2.72   2.70   -0.44
H13   -2.00  -2.94  -0.31
H14   -1.98  -4.73  1.62
H15   1.57   0.13   1.19
C16   -1.31  -3.48  0.33
C17   -0.22  2.05   -1.20
H18   -0.98  2.32   -0.47
H19   -0.37  -3.57  -0.23
C20   0.94   1.30   -0.52
C21   -1.07  -2.67  1.58
H22   1.24   3.14   -2.41
C23   0.65   0.45   0.69
C24   -0.13  -0.79  0.36

SMILES: O=C(CO)OC(=O)CC1CCC1

atom  x (Å)  y (Å)  z (Å)
O1    -2.05  -2.31  1.15
H2    0.23   1.26   2.71
H3    3.04   0.71   -1.33
N4    -0.22  -1.01  1.42
C5    0.85   1.13   1.83
H6    -0.28  -1.26  2.39
H7    -2.06  0.01   -3.00
C8    -2.68  -0.79  -2.61
H9    -3.06  -2.13  -1.01
C10   2.54   1.93   0.35
H11   1.42   -1.08  -0.67
H12   -0.82  -0.19  -0.85
C13   0.71   -0.01  1.05
C14   1.78   2.11   1.49
C15   1.51   -0.17  -0.08
C16   -2.46  -1.33  -1.41
H17   1.91   3.00   2.09
F18   3.43   2.88   0.01
C19   2.42   0.81   -0.45
H20   -3.49  -1.14  -3.22
N21   -1.42  -0.95  -0.57
C22   -1.29  -1.48  0.69

SMILES: C=CNC(=O)Nc1ccc(F)cc1